Electron affinities of radicals, computed (isolated molecules, 298.15 K, ±0.5 kcal/mol)

radical,anion,electron affinity (kcal/mol)
C1=C(c2ccccc2)[N]N=C1Cc1ccccc1,c1ccc(Cc2cc(-c3ccccc3)[n-]n2)cc1,69.4
[O]Cc1cocn1,[O-]Cc1cocn1,49.9
[NH]Nc1n[nH]nc1N,[NH-]Nc1n[nH]nc1N,20.5
N[N]c1n[nH]nc1N,N[N-]c1n[nH]nc1N,26.0
NNC1=N[N]N=C1N,NNc1n[n-]nc1N,55.1
[NH]c1n[nH]nc1NN,[NH-]c1n[nH]nc1NN,39.7
[CH2]S(=O)C(C)(O)O,[CH2-]S(=O)C(C)(O)O,50.8
[C]#Cc1cccc(NCCc2ccccc2)c1,[C-]#Cc1cccc(NCCc2ccccc2)c1,72.6
C#Cc1cccc([N]CCc2ccccc2)c1,C#Cc1cccc([N-]CCc2ccccc2)c1,45.1
COC(=O)[CH]C=CC(=O)CCc1ccccc1,COC(=O)[CH-]C=CC(=O)CCc1ccccc1,60.1
COC(=O)CC=CC(=O)[CH]Cc1ccccc1,COC(=O)CC=CC(=O)[CH-]Cc1ccccc1,53.0
C=CC1CCCCC1[N]C(C)=O,C=CC1CCCCC1[N-]C(C)=O,62.1
[CH2]C(=O)NC1CCCCC1C=C,C=CC1CCCCC1NC([CH2-])=O,36.9
[NH]C=C(c1ccccc1)C1CC1,[NH-]C=C(c1ccccc1)C1CC1,39.8